Conformers, computed (gas phase, atoms numbered as in the SMILES, hydrogens last, ±0.004 eV)

**C=Cc1cccc(NC(=O)CC(N)=O)c1**

conformer,shape,relative energy (eV)
1,C1-C2-C3-C4 -176°; C6-C7-N8-C9 176°; C7-N8-C9-O10 1°; N8-C9-C11-C12 38°; C9-C11-C12-N13 129°; hydrogen bond N8-H···O14 1.92 Å,0.000
2,C1-C2-C3-C4 3°; C6-C7-N8-C9 -173°; C7-N8-C9-O10 -2°; N8-C9-C11-C12 -37°; C9-C11-C12-N13 -128°; hydrogen bond N8-H···O14 1.92 Å,0.012
3,C1-C2-C3-C4 -4°; C6-C7-N8-C9 -6°; C7-N8-C9-O10 1°; N8-C9-C11-C12 36°; C9-C11-C12-N13 131°; hydrogen bond N8-H···O14 1.91 Å,0.012
4,C1-C2-C3-C4 177°; C6-C7-N8-C9 -10°; C7-N8-C9-O10 2°; N8-C9-C11-C12 37°; C9-C11-C12-N13 130°; hydrogen bond N8-H···O14 1.92 Å,0.013
5,C1-C2-C3-C4 -6°; C6-C7-N8-C9 5°; C7-N8-C9-O10 -2°; N8-C9-C11-C12 -38°; C9-C11-C12-N13 -127°; hydrogen bond N8-H···O14 1.93 Å,0.013

**C#C[C@@H](O)CC(=O)CC(=C)C**

conformer,shape,relative energy (eV)
1,C2-C3-O4-H14 65°; C2-C3-C5-C6 -65°; C3-C5-C6-O7 -19°; C5-C6-C8-C9 57°; C6-C8-C9-C10 -114°; hydrogen bond O4-H···O7 2.03 Å,0.000
2,C2-C3-O4-H14 -172°; C2-C3-C5-C6 178°; C3-C5-C6-O7 2°; C5-C6-C8-C9 -71°; C6-C8-C9-C10 114°; hydrogen bond O4-H···O7 2.12 Å,0.004
3,C2-C3-O4-H14 62°; C2-C3-C5-C6 -67°; C3-C5-C6-O7 -10°; C5-C6-C8-C9 79°; C6-C8-C9-C10 -112°; hydrogen bond O4-H···O7 2.06 Å,0.012
4,C2-C3-O4-H14 66°; C2-C3-C5-C6 -64°; C3-C5-C6-O7 -23°; C5-C6-C8-C9 169°; C6-C8-C9-C10 114°; hydrogen bond O4-H···O7 2.02 Å,0.018
5,C2-C3-O4-H14 -173°; C2-C3-C5-C6 177°; C3-C5-C6-O7 4°; C5-C6-C8-C9 176°; C6-C8-C9-C10 112°; hydrogen bond O4-H···O7 2.11 Å,0.027

**Cc1coc(OCC#N)n1**

conformer,shape,relative energy (eV)
1,O4-C5-O6-C7 176°; C5-O6-C7-C8 -76°,0.000
2,O4-C5-O6-C7 180°; C5-O6-C7-C8 -180°,0.011
3,O4-C5-O6-C7 5°; C5-O6-C7-C8 71°,0.156
4,O4-C5-O6-C7 0°; C5-O6-C7-C8 180°,0.189

**N[C@@H]1C(=O)NC(=O)[C@H]1[C@H]1CO1**

conformer,shape,relative energy (eV)
1,H12-N1-C2-C3 53°; C6-C8-C9-C10 -21°,0.000
2,H12-N1-C2-C3 -165°; C6-C8-C9-C10 83°,0.016
3,H12-N1-C2-C3 -61°; C6-C8-C9-C10 -164°,0.088
4,H12-N1-C2-C3 -61°; C6-C8-C9-C10 86°,0.088
5,H12-N1-C2-C3 -37°; C6-C8-C9-C10 -157°,0.106